Calculated enthalpies of homolysis (isolated molecules, 298.15 K, machine-learned potential, ±0.5 kcal/mol):

**NCC(O)C(=O)OC[N+](=O)[O-]**

bond	radicals formed	enthalpy of homolysis (kcal/mol)
C-N	[NH2] + [CH2]C(O)C(=O)OC[N+](=O)[O-]	89.6
C-C	[CH2]N + O=C([CH]O)OC[N+](=O)[O-]	70.6
C-O	NC[CH]C(=O)OC[N+](=O)[O-] + [OH]	91.7
C-C	NC[CH]O + O=[C]OC[N+](=O)[O-]	92.2
C-O	NCC(O)[C]=O + [O]C[N+](=O)[O-]	100.4
C-O	NCC(O)C([O])=O + [CH2][N+](=O)[O-]	88.0
N-H	[NH]CC(O)C(=O)OC[N+](=O)[O-] + [H]	102.8
C-H	N[CH]C(O)C(=O)OC[N+](=O)[O-] + [H]	94.1
C-H	NC[C](O)C(=O)OC[N+](=O)[O-] + [H]	84.1
O-H	NCC([O])C(=O)OC[N+](=O)[O-] + [H]	109.8
C-H	NCC(O)C(=O)O[CH][N+](=O)[O-] + [H]	98.8
C-N	[CH2]OC(=O)C(O)CN + O=[N+][O-]	59.2

**COCCCCBr**

bond	radicals formed	enthalpy of homolysis (kcal/mol)
C-O	[CH3] + [O]CCCCBr	84.3
C-O	C[O] + [CH2]CCCBr	86.3
C-C	[CH2]OC + [CH2]CCBr	87.3
C-C	[CH2]COC + [CH2]CBr	88.6
C-C	[CH2]CCOC + [CH2]Br	90.5
C-Br	[CH2]CCCOC + [Br]	71.9
C-H	[CH2]OCCCCBr + [H]	96.2
C-H	CO[CH]CCCBr + [H]	94.9
C-H	COC[CH]CCBr + [H]	100.2
C-H	COCC[CH]CBr + [H]	96.2
C-H	COCCC[CH]Br + [H]	98.7

**CCC(=O)c1cccc(N)c1**

bond	radicals formed	enthalpy of homolysis (kcal/mol)
C-C	[CH3] + [CH2]C(=O)c1cccc(N)c1	84.6
C-C	[CH2]C + Nc1cccc([C]=O)c1	84.1
C-C	CC[C]=O + Nc1c[c]ccc1	98.1
C-N	CCC(=O)c1c[c]ccc1 + [NH2]	104.6
C-H	[CH2]CC(=O)c1cccc(N)c1 + [H]	101.7
C-H	C[CH]C(=O)c1cccc(N)c1 + [H]	91.6
C-H	CCC(=O)c1[c]ccc(N)c1 + [H]	112.7
C-H	CCC(=O)c1c[c]cc(N)c1 + [H]	112.6
C-H	CCC(=O)c1cc[c]c(N)c1 + [H]	113.3
N-H	CCC(=O)c1cccc([NH])c1 + [H]	91.6
C-H	CCC(=O)c1[c]c(N)ccc1 + [H]	112.8

**[SiH3]CO[SiH3]**

bond	radicals formed	enthalpy of homolysis (kcal/mol)
C-Si	[SiH3] + [CH2]O[SiH3]	79.1
C-O	[CH2][SiH3] + [O][SiH3]	88.9
O-Si	[O]C[SiH3] + [SiH3]	104.4
Si-H	[SiH2]CO[SiH3] + [H]	92.8
C-H	[SiH3][CH]O[SiH3] + [H]	91.0
Si-H	[SiH2]OC[SiH3] + [H]	92.7